Calculated isomers (gas phase, 298.15 K)

**C6H8F2O3 (±2 kJ/mol)**

isomer: ΔH relative to the lowest isomer listed (kJ/mol)
CC(=O)[C@@H](CC(F)F)C(=O)O: 0.0
COC(=O)CC(=O)CC(F)F: 53.4
CC(=O)O[C@@H](O)/C=C/C(F)F: 77.8
O=C(CCO)CC(=O)C(F)F: 117.6
COCOC(=O)/C=C/C(F)F: 149.8

**C5H7N3O (±0.8 kJ/mol)**

C/C=C/CC(=O)N=[N+]=[N-]: 0.0
C/C=C\CC(=O)N=[N+]=[N-]: 5.8

**C12H15NO (±1 kJ/mol)**

C(=C\C1CCC1)/OCc1ccncc1: 0.0
C(=C/C1CCC1)/OCc1ccncc1: 3.9

**C11H18O (±0.9 kJ/mol)**

CC(=O)C/C=C/C=C/C(C)(C)C: 0.0
CC(=O)C/C=C\C=C\C(C)(C)C: 2.9
CC(=O)C/C=C/C=C\C(C)(C)C: 17.1
CC(=O)C/C=C\C=C/C(C)(C)C: 21.6